Calculated isomers of C14H18 (gas phase, 298.15 K, from a machine-learned potential, ±1 kJ/mol):

| isomer | relative enthalpy (kJ/mol) |
| --- | --- |
| C=C(/C=C/Cc1ccccc1)C(C)C | 0.0 |
| C=C(/C=C\Cc1ccccc1)C(C)C | 10.5 |